Electron affinities of radicals (computed, gas phase, 298.15 K, ±0.5 kcal/mol)

radical: anion | electron affinity (kcal/mol)
[CH2]S(=O)(=O)c1cc(CN)[nH]n1: [CH2-]S(=O)(=O)c1cc(CN)[nH]n1 | 49.7
CS(=O)(=O)c1cc(C[NH])[nH]n1: CS(=O)(=O)c1cc(C[NH-])[nH]n1 | 45.1
CS(=O)(=O)C1=N[N]C(CN)=C1: CS(=O)(=O)c1cc(CN)[n-]n1 | 89.4
[CH2]S(=O)(=O)c1cc(CN)n[nH]1: [CH2-]S(=O)(=O)c1cc(CN)n[nH]1 | 62.8
CS(=O)(=O)c1cc(C[NH])n[nH]1: CS(=O)(=O)c1cc(C[NH-])n[nH]1 | 29.4
CS(=O)(=O)C1=CC(CN)=N[N]1: CS(=O)(=O)c1cc(CN)n[n-]1 | 89.5
[CH2]S(=O)(=O)c1cc(CO)[nH]n1: [CH2-]S(=O)(=O)c1cc(CO)[nH]n1 | 53.2
CS(=O)(=O)c1cc(C[O])[nH]n1: CS(=O)(=O)c1cc(C[O-])[nH]n1 | 71.3
CS(=O)(=O)C1=N[N]C(CO)=C1: CS(=O)(=O)c1cc(CO)[n-]n1 | 94.4
[CH2]S(=O)(=O)c1cc(CO)n[nH]1: [CH2-]S(=O)(=O)c1cc(CO)n[nH]1 | 65.7
CS(=O)(=O)c1cc(C[O])n[nH]1: CS(=O)(=O)c1cc(C[O-])n[nH]1 | 55.2
CS(=O)(=O)C1=CC(CO)=N[N]1: CS(=O)(=O)c1cc(CO)n[n-]1 | 94.0
[CH2]S(=O)(=O)c1cc(O)[nH]n1: [CH2-]S(=O)(=O)c1cc(O)[nH]n1 | 52.2
CS(=O)(=O)c1cc([O])[nH]n1: CS(=O)(=O)c1cc([O-])[nH]n1 | 68.0
CS(=O)(=O)C1=N[N]C(O)=C1: CS(=O)(=O)c1cc(O)[n-]n1 | 81.8
[CH2]S(=O)(=O)c1cc(S)[nH]n1: [CH2-]S(=O)(=O)c1cc(S)[nH]n1 | 54.5
CS(=O)(=O)c1cc([S])[nH]n1: CS(=O)(=O)c1cc([S-])[nH]n1 | 71.6
CS(=O)(=O)C1=N[N]C(S)=C1: CS(=O)(=O)c1cc(S)[n-]n1 | 86.0